Calculated positions (Å) and forces (eV/Å, ±0.009), distorted molecules. Atoms in the order of the SMILES, hydrogens last

N#C/C=C\C=N/c1ccc(F)cc1

Energy above the relaxed shape: 5.12 eV

atom x y z Fx Fy Fz
N1 -3.26 -3.71 -1.84 -12.25 -17.25 0.90
C2 -2.64 -2.88 -1.87 13.22 20.41 -2.02
C3 -1.92 -1.44 -2.09 -0.04 -8.78 8.24
C4 -1.12 -1.13 -1.07 0.00 6.63 -3.84
C5 -0.95 -1.61 0.21 -0.27 -4.35 2.44
N6 -0.17 -1.27 1.15 0.48 3.10 -0.46
C7 0.51 0.10 0.90 -2.81 -5.40 2.10
C8 1.76 0.03 0.53 6.61 0.79 -4.74
C9 2.57 1.20 0.27 -9.96 0.95 5.76
C10 1.84 2.32 0.86 5.33 1.58 -3.05
F11 2.40 3.63 0.77 -0.24 -1.92 -0.01
C12 0.63 2.32 1.37 -1.30 4.68 1.31
C13 -0.03 1.19 1.46 -6.45 -1.00 1.86
H14 -2.13 -1.03 -2.91 -1.28 3.49 -6.34
H15 -0.75 -0.02 -1.28 -0.01 -2.24 0.80
H16 -1.47 -2.60 0.42 0.39 1.04 -0.33
H17 2.27 -0.79 -0.02 -1.10 -0.32 1.11
H18 3.45 1.36 -0.04 6.29 0.35 -2.48
H19 0.19 3.33 1.63 0.55 -1.38 -0.06
H20 -1.15 1.21 1.91 2.86 -0.38 -1.18

Bond to hydrogen, length, relaxed length, force on H away from its neighbour:
C3–H14 0.94 1.07 7.33
C4–H15 1.19 1.08 -2.24
C5–H16 1.14 1.08 -1.14
C8–H17 1.11 1.08 -0.82
C9–H18 0.95 1.08 6.72
C12–H19 1.13 1.08 -1.46
C13–H20 1.21 1.07 -3.10

C#C[C@H]1COC(=O)[C@H]1S(C)(=O)=O

Energy above the relaxed shape: 0.26 eV

atom x y z Fx Fy Fz
C1 -1.99 -1.90 1.82 -1.41 -1.23 0.21
C2 -1.06 -1.20 1.61 0.49 0.47 -0.08
C3 0.09 -0.38 1.43 2.10 0.39 0.30
C4 1.37 -1.19 1.03 -0.07 -0.79 0.57
O5 2.26 -0.22 0.45 0.48 -0.90 0.29
C6 1.60 0.82 -0.02 -0.86 1.09 0.20
O7 2.11 1.75 -0.58 0.02 -0.25 -0.07
C8 0.11 0.69 0.35 0.19 -0.06 -0.49
S9 -0.84 0.25 -1.09 2.38 -2.33 -0.97
C10 -0.43 1.43 -2.29 0.08 1.97 0.28
O11 -0.31 -1.02 -1.55 -0.43 1.05 0.41
O12 -2.20 0.36 -0.77 -2.18 0.39 0.49
H13 -2.81 -2.57 1.93 0.01 0.11 0.05
H14 0.37 0.11 2.38 -0.39 -0.02 -0.37
H15 1.89 -1.62 1.93 -0.59 0.38 -1.10
H16 1.11 -1.95 0.27 0.32 0.32 0.50
H17 -0.29 1.63 0.67 -0.11 0.79 0.29
H18 -0.69 2.46 -1.91 0.39 -1.15 -0.38
H19 -1.06 1.23 -3.15 -0.10 -0.24 -0.18
H20 0.64 1.37 -2.54 -0.31 0.00 0.06

Bond to hydrogen, length, relaxed length, force on H away from its neighbour:
C1–H13 1.06 1.07 -0.07
C3–H14 1.10 1.09 -0.43
C4–H15 1.12 1.08 -1.30
C4–H16 1.11 1.09 -0.64
C8–H17 1.07 1.09 0.82
C10–H18 1.13 1.09 -1.27
C10–H19 1.08 1.08 0.25
C10–H20 1.10 1.08 -0.32